Geometry (calculated, isolated molecules, Å, at the energy minimum)

19
C5H8F3OPS
F 1.48 1.49 -3.15
H -2.71 -1.68 1.74
C 1.52 1.58 -1.82
H -2.21 0.00 1.97
H 1.64 -0.09 0.95
C 0.13 -0.28 -1.57
H 0.31 0.90 1.58
S -2.51 -0.75 -1.14
H -0.21 -0.34 -2.60
P -0.44 -1.36 0.98
F 2.63 0.95 -1.43
H 1.03 -0.89 -1.43
H -1.62 -1.27 3.07
O 0.42 1.09 -1.23
C 0.75 -0.09 1.57
C -0.97 -0.72 -0.62
C -1.89 -1.04 2.04
H 1.04 -0.37 2.58
F 1.63 2.86 -1.49
SMILES: CP(C)C(=S)COC(F)(F)F

25
C10H12FPS
C -2.97 -1.94 -0.26
F -3.76 -3.01 -0.40
C -2.58 -1.56 1.01
H 2.76 -0.82 1.70
C -1.75 -0.14 -1.23
H 4.25 -0.18 -0.60
C 3.52 0.58 -0.86
S 1.12 2.49 -1.84
H -2.92 -2.13 1.87
C -0.44 1.49 0.18
C -1.33 0.27 0.04
C 0.81 1.40 -0.66
H -1.42 0.41 -2.10
C -1.75 -0.45 1.15
H -2.90 -1.58 -2.36
H -0.16 1.60 1.23
P 1.87 -0.06 -0.40
H 3.75 1.51 -0.34
H 3.55 0.75 -1.93
H 2.27 0.88 1.84
H -0.98 2.39 -0.11
C 2.00 -0.09 1.43
C -2.57 -1.25 -1.39
H -1.44 -0.14 2.14
H 1.06 -0.42 1.87
SMILES: CP(C)C(=S)Cc1ccc(F)cc1

21
C6H11O2PS
S 1.52 2.07 1.20
H -2.13 -0.59 2.80
H -3.15 0.40 -0.16
C 2.10 -0.20 -0.19
H -2.03 1.02 2.05
C -1.51 0.07 2.20
H -0.59 0.26 2.75
H 1.69 -1.20 0.02
C -0.29 0.66 -0.28
H -0.27 0.38 -1.34
C 1.10 0.85 0.21
C 2.43 -0.18 -1.66
P -1.13 -0.76 0.61
C -2.76 -0.62 -0.20
H 3.02 -0.10 0.38
H -0.87 1.57 -0.15
H -3.47 -1.29 0.29
O 1.85 0.44 -2.52
H -2.68 -0.92 -1.25
O 3.50 -0.96 -1.92
H 3.65 -0.91 -2.87
SMILES: CP(C)CC(=S)CC(=O)O

19
C5H8F3OPS
P -1.70 -0.90 0.09
H -1.19 -2.04 2.16
C -1.62 0.92 -0.14
H -0.76 1.37 0.35
F 3.34 0.94 -1.25
C -1.33 -1.00 1.88
C 1.09 -0.62 -0.32
H -0.45 -0.43 2.16
S 2.07 -0.81 0.95
F 1.97 2.10 -0.06
O 1.17 0.39 -1.26
F 1.88 2.19 -2.20
H -1.61 1.17 -1.20
C -0.08 -1.46 -0.67
H -2.19 -0.62 2.42
H 0.08 -2.47 -0.31
C 2.10 1.39 -1.17
H -0.23 -1.47 -1.75
H -2.53 1.35 0.30
SMILES: CP(C)CC(=S)OC(F)(F)F

16
C4H6F2O2S2
C 1.61 -1.96 0.77
H 2.51 -1.86 1.37
C -0.67 -0.45 -0.06
F -1.02 1.16 -2.44
C -0.80 1.76 -1.24
H 1.85 -2.14 -0.27
S 0.84 -0.38 0.92
H -2.41 0.75 -0.30
H -1.19 1.43 0.82
H 0.26 1.98 -1.16
O 0.42 -0.19 2.28
H 0.95 -2.72 1.17
F -1.49 2.93 -1.24
C -1.34 0.89 -0.12
S -1.19 -1.80 -0.77
O 1.67 0.60 0.29
SMILES: CS(=O)(=O)C(=S)CC(F)F

18
C5H8O3S2
C 0.66 -0.37 2.85
H 1.10 0.38 3.50
O -0.95 0.72 -3.02
C -0.96 -0.09 -1.86
C -1.41 1.29 -1.79
S -0.42 -2.32 0.58
O 2.40 0.22 1.00
H -0.41 -0.44 3.01
H 1.08 0.35 -1.42
C 0.28 -0.95 0.09
C 0.40 -0.49 -1.34
H -0.75 2.03 -1.35
H 0.79 -1.32 -1.93
H 1.15 -1.33 2.99
H -2.47 1.51 -1.75
H -1.70 -0.89 -1.86
S 0.98 0.24 1.23
O 0.24 1.46 1.05
SMILES: CS(=O)(=O)C(=S)C[C@H]1CO1